Geometry, computed (isolated molecules, Å, at the energy minimum)

11
C3H4FNO2
O -1.33 0.61 0.35
C 0.69 -0.89 0.15
H 1.92 -0.57 1.73
H -1.22 -1.13 -0.92
O 1.30 -1.79 -0.39
H 0.05 1.73 -0.80
N 1.10 -0.23 1.26
C -0.75 1.00 -0.85
F -1.62 1.29 -1.84
C -0.60 -0.39 -0.43
H 0.46 0.38 1.74

Structure: NC(=O)[C@H]1O[C@@H]1F

15
C4H4F3NO3
C -0.31 -0.87 0.47
C 1.11 1.19 1.07
N 0.55 2.16 0.33
O 0.12 -0.69 -0.84
F -0.60 -2.64 -1.63
C -0.62 -1.32 -1.78
F -1.90 -0.94 -1.74
H 0.31 -0.27 2.48
H -0.56 -1.90 0.71
F -0.13 -1.02 -2.96
O -1.17 0.11 0.98
O 2.27 1.17 1.45
C 0.19 0.06 1.46
H -0.39 2.06 0.00
H 1.13 2.89 -0.02

Structure: NC(=O)[C@H]1O[C@H]1OC(F)(F)F